**Deprotonation enthalpy by substituent, calculated (isolated molecules, 298.15 K, ±2 kJ/mol)**

substituent,molecule,product,deprotonation enthalpy (kJ/mol)
cyano,CN(C)c1cc(C#N)[nH]n1,CN(C)c1cc(C#N)[n-]n1,1404
methylsulfonyl,CN(C)c1cc(S(C)(=O)=O)[nH]n1,CN(C)c1cc(S(C)(=O)=O)[n-]n1,1405
trifluoromethyl,CN(C)c1cc(C(F)(F)F)[nH]n1,CN(C)c1cc(C(F)(F)F)[n-]n1,1424
carbamoyl,CN(C)c1cc(C(N)=O)[nH]n1,CN(C)c1cc(C(N)=O)[n-]n1,1428
acetyl,CC(=O)c1cc(N(C)C)n[nH]1,CC(=O)c1cc(N(C)C)n[n-]1,1433
acetoxy,CC(=O)Oc1cc(N(C)C)n[nH]1,CC(=O)Oc1cc(N(C)C)n[n-]1,1438
carboxy,CN(C)c1cc(C(=O)O)[nH]n1,CN(C)c1cc(C(=O)O)[n-]n1,1440
chloro,CN(C)c1cc(Cl)[nH]n1,CN(C)c1cc(Cl)[n-]n1,1441
fluoro,CN(C)c1cc(F)[nH]n1,CN(C)c1cc(F)[n-]n1,1445
acetamido,CC(=O)Nc1cc(N(C)C)n[nH]1,CC(=O)Nc1cc(N(C)C)n[n-]1,1446
methoxycarbonyl,COC(=O)c1cc(N(C)C)n[nH]1,COC(=O)c1cc(N(C)C)n[n-]1,1448
ethynyl,C#Cc1cc(N(C)C)n[nH]1,C#Cc1cc(N(C)C)n[n-]1,1452
mercapto,CN(C)c1cc(S)[nH]n1,CN(C)c1cc(S)[n-]n1,1456
methylthio,CSc1cc(N(C)C)n[nH]1,CSc1cc(N(C)C)n[n-]1,1459
vinyl,C=Cc1cc(N(C)C)n[nH]1,C=Cc1cc(N(C)C)n[n-]1,1462
methoxy,COc1cc(N(C)C)n[nH]1,COc1cc(N(C)C)n[n-]1,1471
aminomethyl,CN(C)c1cc(CN)[nH]n1,CN(C)c1cc(CN)[n-]n1,1475
cyclopropyl,CN(C)c1cc(C2CC2)[nH]n1,CN(C)c1cc(C2CC2)[n-]n1,1479
isopropyl,CC(C)c1cc(N(C)C)n[nH]1,CC(C)c1cc(N(C)C)n[n-]1,1481
H,CN(C)c1cc[nH]n1,CN(C)c1cc[n-]n1,1486